Bond lengths and angles, calculated (gas phase, atoms numbered as in the SMILES, hydrogens last)

N#CC[N@@]1C[C@H]1c1ccco1:

| bond | length (Å) |
| --- | --- |
| N1#C2 | 1.156 |
| C2-C3 | 1.468 |
| C3-N4 | 1.456 |
| N4-C5 | 1.460 |
| C5-C6 | 1.483 |
| C6-C7 | 1.469 |
| C7:C8 | 1.358 |
| C8:C9 | 1.430 |
| C9:C10 | 1.354 |
| C10:O11 | 1.362 |
| C6-N4 | 1.482 |
| O11:C7 | 1.368 |

| angle | value (degrees) |
| --- | --- |
| N1-C2-C3 | 179.5 |
| C2-C3-N4 | 109.9 |
| C3-N4-C5 | 114.8 |
| C3-N4-C6 | 115.9 |
| C5-N4-C6 | 60.5 |
| N4-C5-C6 | 60.5 |
| C5-C6-C7 | 120.7 |
| C5-C6-N4 | 59.0 |
| C7-C6-N4 | 121.6 |
| C6-C7-C8 | 131.6 |
| C6-C7-O11 | 118.4 |
| C8-C7-O11 | 110.0 |
| C7-C8-C9 | 106.5 |
| C8-C9-C10 | 106.0 |

N#CN1C[C@@H]1CF:

| bond | length (Å) |
| --- | --- |
| N1#C2 | 1.160 |
| C2-N3 | 1.352 |
| N3-C4 | 1.480 |
| C4-C5 | 1.477 |
| C5-C6 | 1.491 |
| C6-F7 | 1.381 |
| C5-N3 | 1.478 |

| angle | value (degrees) |
| --- | --- |
| N1-C2-N3 | 177.3 |
| C2-N3-C4 | 115.4 |
| C2-N3-C5 | 115.8 |
| C4-N3-C5 | 59.9 |
| N3-C4-C5 | 60.0 |
| C4-C5-C6 | 120.3 |
| C4-C5-N3 | 60.1 |
| C6-C5-N3 | 114.8 |
| C5-C6-F7 | 109.7 |

N#Cc1ccc([C@@H]2CN2C(N)=O)cc1:

| bond | length (Å) |
| --- | --- |
| N1#C2 | 1.158 |
| C2-C3 | 1.434 |
| C3:C4 | 1.397 |
| C4:C5 | 1.386 |
| C5:C6 | 1.395 |
| C6-C7 | 1.483 |
| C7-C8 | 1.489 |
| C8-N9 | 1.451 |
| N9-C10 | 1.423 |
| C10-N11 | 1.360 |
| C10=O12 | 1.210 |
| C6:C13 | 1.394 |
| C13:C14 | 1.387 |
| C14:C3 | 1.395 |
| N9-C7 | 1.473 |

| angle | value (degrees) |
| --- | --- |
| N1-C2-C3 | 180.0 |
| C2-C3-C4 | 120.0 |
| C2-C3-C14 | 119.9 |
| C4-C3-C14 | 120.1 |
| C3-C4-C5 | 119.8 |
| C4-C5-C6 | 120.4 |
| C5-C6-C7 | 121.0 |
| C5-C6-C13 | 119.4 |
| C7-C6-C13 | 119.6 |
| C6-C7-C8 | 122.4 |
| C6-C7-N9 | 117.5 |
| C8-C7-N9 | 58.7 |
| C7-C8-N9 | 60.1 |
| C8-N9-C10 | 115.4 |

N#Cc1ccc([C@@H]2C[N@@]2[C@H]2CO2)cc1:

| bond | length (Å) |
| --- | --- |
| N1#C2 | 1.158 |
| C2-C3 | 1.434 |
| C3:C4 | 1.395 |
| C4:C5 | 1.387 |
| C5:C6 | 1.394 |
| C6-C7 | 1.482 |
| C7-C8 | 1.492 |
| C8-N9 | 1.454 |
| N9-C10 | 1.424 |
| C10-C11 | 1.453 |
| C11-O12 | 1.441 |
| C6:C13 | 1.395 |
| C13:C14 | 1.386 |
| C14:C3 | 1.397 |
| N9-C7 | 1.463 |
| O12-C10 | 1.429 |

| angle | value (degrees) |
| --- | --- |
| N1-C2-C3 | 179.9 |
| C2-C3-C4 | 119.9 |
| C2-C3-C14 | 120.0 |
| C4-C3-C14 | 120.1 |
| C3-C4-C5 | 119.6 |
| C4-C5-C6 | 120.7 |
| C5-C6-C7 | 119.7 |
| C5-C6-C13 | 119.3 |
| C7-C6-C13 | 120.9 |
| C6-C7-C8 | 121.7 |
| C6-C7-N9 | 117.6 |
| C8-C7-N9 | 59.0 |
| C7-C8-N9 | 59.5 |
| C8-N9-C10 | 117.0 |

N#Cc1ccc([C@@H]2C[N@]2[C@@H]2CO2)cc1:

| bond | length (Å) |
| --- | --- |
| N1#C2 | 1.158 |
| C2-C3 | 1.434 |
| C3:C4 | 1.394 |
| C4:C5 | 1.389 |
| C5:C6 | 1.393 |
| C6-C7 | 1.491 |
| C7-C8 | 1.479 |
| C8-N9 | 1.465 |
| N9-C10 | 1.430 |
| C10-C11 | 1.457 |
| C11-O12 | 1.437 |
| C6:C13 | 1.398 |
| C13:C14 | 1.385 |
| C14:C3 | 1.397 |
| N9-C7 | 1.479 |
| O12-C10 | 1.410 |

| angle | value (degrees) |
| --- | --- |
| N1-C2-C3 | 179.9 |
| C2-C3-C4 | 120.0 |
| C2-C3-C14 | 119.9 |
| C4-C3-C14 | 120.1 |
| C3-C4-C5 | 119.7 |
| C4-C5-C6 | 120.7 |
| C5-C6-C7 | 122.4 |
| C5-C6-C13 | 119.0 |
| C7-C6-C13 | 118.6 |
| C6-C7-C8 | 122.3 |
| C6-C7-N9 | 121.1 |
| C8-C7-N9 | 59.4 |
| C7-C8-N9 | 60.3 |
| C8-N9-C10 | 114.2 |

N#Cc1ccc([C@@H]2CN2C=O)cc1:

| bond | length (Å) |
| --- | --- |
| N1#C2 | 1.158 |
| C2-C3 | 1.434 |
| C3:C4 | 1.397 |
| C4:C5 | 1.386 |
| C5:C6 | 1.394 |
| C6-C7 | 1.484 |
| C7-C8 | 1.501 |
| C8-N9 | 1.444 |
| N9-C10 | 1.395 |
| C10=O11 | 1.203 |
| C6:C12 | 1.394 |
| C12:C13 | 1.387 |
| C13:C3 | 1.395 |
| N9-C7 | 1.459 |

| angle | value (degrees) |
| --- | --- |
| N1-C2-C3 | 179.9 |
| C2-C3-C4 | 119.9 |
| C2-C3-C13 | 119.9 |
| C4-C3-C13 | 120.2 |
| C3-C4-C5 | 119.8 |
| C4-C5-C6 | 120.3 |
| C5-C6-C7 | 121.0 |
| C5-C6-C12 | 119.5 |
| C7-C6-C12 | 119.5 |
| C6-C7-C8 | 121.7 |
| C6-C7-N9 | 118.1 |
| C8-C7-N9 | 58.4 |
| C7-C8-N9 | 59.3 |
| C8-N9-C10 | 119.1 |